## Calculated heats of reaction (gas phase, 298.15 K, ±3 kJ/mol)

| reaction | type | ΔH (kJ/mol) |
| --- | --- | --- |
| c1ccc2n[nH]cc2c1 + nitric acid, O[N+](=O)[O-] → O=[N+]([O-])c1cccc2n[nH]cc12 + water, O | nitration of the aromatic ring with nitric acid | -133 |
| c1ccc2n[nH]nc2c1 + nitric acid, O[N+](=O)[O-] → O=[N+]([O-])c1ccc2n[nH]nc2c1 + water, O | nitration of the aromatic ring with nitric acid | -124 |
| c1ccc2nc(N=NC3CCCCC3)ncc2c1 + nitric acid, O[N+](=O)[O-] → O=[N+]([O-])c1nc(N=NC2CCCCC2)nc2ccccc12 + water, O | nitration of the aromatic ring with nitric acid | -103 |
| c1ccc2nc(SC3CCC4CCOC4N3)nnc2c1 + hydrogen peroxide, OO → O=S(c1nnc2ccccc2n1)C1CCC2CCOC2N1 + water, O | oxidation of the sulfur atom with hydrogen peroxide | -171 |
| c1ccc2nc3c(cc2c1)CCCN3 + chlorine, ClCl → ClC1CCNc2nc3ccccc3cc21 + hydrogen chloride, Cl | chlorination of a saturated carbon | -128 |
| c1ccc2nc3ccccc3cc2c1 + chlorine, ClCl → Clc1cccc2nc3ccccc3cc12 + hydrogen chloride, Cl | chlorination of the aromatic ring | -123 |
| c1ccc2nocc2c1 + chlorine, ClCl → Clc1ccc2nocc2c1 + hydrogen chloride, Cl | chlorination of the aromatic ring | -120 |
| c1ccc2nonc2c1 + chlorine, ClCl → Clc1ccc2nonc2c1 + hydrogen chloride, Cl | chlorination of the aromatic ring | -118 |
| c1ccc2nsnc2c1 + nitric acid, O[N+](=O)[O-] → O=[N+]([O-])c1cccc2nsnc12 + water, O | nitration of the aromatic ring with nitric acid | -99 |
| c1ccc2oc(NCc3cnoc3)nc2c1 + nitric acid, O[N+](=O)[O-] → O=[N+]([O-])c1nocc1CNc1nc2ccccc2o1 + water, O | nitration of the aromatic ring with nitric acid | -100 |
| c1ccc2ocnc2c1 + nitric acid, O[N+](=O)[O-] → O=[N+]([O-])c1ccc2ocnc2c1 + water, O | nitration of the aromatic ring with nitric acid | -124 |